Calculated conformers (gas phase, atoms numbered as in the SMILES, hydrogens last, ±0.004 eV)

**O=N[C@@H](CC(=O)O)c1ccc(Cl)cc1**

conformer,shape,relative energy (eV)
1,O1-N2-C3-C4 -5°; N2-C3-C4-C5 -167°; C3-C4-C5-O6 26°; C4-C5-O7-H18 -178°; N2-C3-C8-C9 -56°,0.000
2,O1-N2-C3-C4 115°; N2-C3-C4-C5 -173°; C3-C4-C5-O6 19°; C4-C5-O7-H18 -178°; N2-C3-C8-C9 129°,0.021
3,O1-N2-C3-C4 142°; N2-C3-C4-C5 -68°; C3-C4-C5-O6 -7°; C4-C5-O7-H18 179°; N2-C3-C8-C9 109°,0.028
4,O1-N2-C3-C4 -3°; N2-C3-C4-C5 -60°; C3-C4-C5-O6 153°; C4-C5-O7-H18 -179°; N2-C3-C8-C9 116°,0.042
5,O1-N2-C3-C4 -6°; N2-C3-C4-C5 -177°; C3-C4-C5-O6 -129°; C4-C5-O7-H18 179°; N2-C3-C8-C9 117°,0.044

**O=N[C@@H](CC(F)(F)F)[C@H]1CO1**

conformer,shape,relative energy (eV)
1,O1-N2-C3-C4 134°; N2-C3-C4-C5 -76°; C3-C4-C5-F6 58°; N2-C3-C9-C10 98°,0.000
2,O1-N2-C3-C4 144°; N2-C3-C4-C5 -84°; C3-C4-C5-F6 56°; N2-C3-C9-C10 -164°,0.036
3,O1-N2-C3-C4 131°; N2-C3-C4-C5 -79°; C3-C4-C5-F6 178°; N2-C3-C9-C10 -24°,0.052
4,O1-N2-C3-C4 105°; N2-C3-C4-C5 -174°; C3-C4-C5-F6 173°; N2-C3-C9-C10 -28°,0.064
5,O1-N2-C3-C4 16°; N2-C3-C4-C5 80°; C3-C4-C5-F6 74°; N2-C3-C9-C10 87°,0.068

**O=N[C@@H](CC(F)(F)F)Oc1ccccc1**

conformer,shape,relative energy (eV)
1,O1-N2-C3-C4 -120°; N2-C3-C4-C5 -163°; C3-C4-C5-F6 54°; N2-C3-O9-C10 82°; C3-O9-C10-C11 168°,0.000
2,O1-N2-C3-C4 72°; N2-C3-C4-C5 -167°; C3-C4-C5-F6 58°; N2-C3-O9-C10 75°; C3-O9-C10-C11 -5°,0.042
3,O1-N2-C3-C4 112°; N2-C3-C4-C5 -80°; C3-C4-C5-F6 -177°; N2-C3-O9-C10 76°; C3-O9-C10-C11 179°,0.067
4,O1-N2-C3-C4 -119°; N2-C3-C4-C5 -86°; C3-C4-C5-F6 -179°; N2-C3-O9-C10 78°; C3-O9-C10-C11 174°,0.069
5,O1-N2-C3-C4 -130°; N2-C3-C4-C5 -84°; C3-C4-C5-F6 60°; N2-C3-O9-C10 156°; C3-O9-C10-C11 -174°,0.140